Calculated proton affinities (isolated molecules, 298.15 K, ±0.5 kcal/mol):

NCC(=O)NCC=O:

ion formed: atom; proton affinity (kcal/mol)
- [NH3+]CC(=O)NCC=O: N; 219.2
- NCC(=[OH+])NCC=O: O; 217.5

C=COC(C=CC=O)C(=O)OC:

- C=COC(C=CC=O)C(=[OH+])OC: O; 206.9
- C=COC(C=CC=[OH+])C(=O)OC: O; 199.8
- C=COC(C=CC=O)C(=O)[OH+]C: O; 177.8

BrC12CCNCC1CC2:

- BrC12CC[NH2+]CC1CC2: N; 224.9